# Bond dissociation enthalpy by substituent, computed (isolated molecules, 298.15 K, ±0.4 kcal/mol)

substituent	molecule	product	bond dissociation enthalpy (kcal/mol)
hydroxy	CC(C)(C)CCCCO	CC(C)(C)C[CH]CCO + [H]	97.7
nitro	CC(C)(C)CCCC[N+](=O)[O-]	CC(C)(C)C[CH]CC[N+](=O)[O-] + [H]	98.0
mercapto	CC(C)(C)CCCCS	CC(C)(C)C[CH]CCS + [H]	98.1
cyano	CC(C)(C)CCCCC#N	CC(C)(C)C[CH]CCC#N + [H]	98.1
methoxycarbonyl	COC(=O)CCCCC(C)(C)C	COC(=O)CC[CH]CC(C)(C)C + [H]	98.2
methyl	CCCCCC(C)(C)C	CCC[CH]CC(C)(C)C + [H]	98.2
aminomethyl	CC(C)(C)CCCCCN	CC(C)(C)C[CH]CCCN + [H]	98.2
H	CCCCC(C)(C)C	CC[CH]CC(C)(C)C + [H]	98.3
methoxy	COCCCCC(C)(C)C	COCC[CH]CC(C)(C)C + [H]	98.3
acetoxy	CC(=O)OCCCCC(C)(C)C	CC(=O)OCC[CH]CC(C)(C)C + [H]	98.6
carbamoyl	CC(C)(C)CCCCC(N)=O	CC(C)(C)C[CH]CCC(N)=O + [H]	98.7
carboxy	CC(C)(C)CCCCC(=O)O	CC(C)(C)C[CH]CCC(=O)O + [H]	98.8

substituent	molecule	product	bond dissociation enthalpy (kcal/mol)
4-methylphenyl	C#CCC(CN)Cc1ccc(C)cc1	C#CCC([CH]c1ccc(C)cc1)CN + [H]	88.8
propynyl	C#CCC(CN)CC#CC	C#CCC([CH]C#CC)CN + [H]	88.9
dimethylphosphino	C#CCC(CN)CP(C)C	C#CCC([CH]P(C)C)CN + [H]	95.5
cyclopropyl	C#CCC(CN)CC1CC1	C#CCC([CH]C1CC1)CN + [H]	97.5
benzyl	C#CCC(CN)CCc1ccccc1	C#CCC([CH]Cc1ccccc1)CN + [H]	98.7
H	C#CCC(C)CN	C#CCC([CH2])CN + [H]	102.0

substituent	molecule	product	bond dissociation enthalpy (kcal/mol)
tert-butyl	COC(C)(O)C(C)(C)C	COC(C)([O])C(C)(C)C + [H]	105.6
H	COC(C)O	COC(C)[O] + [H]	106.1
4-aminophenyl	COC(C)(O)c1ccc(N)cc1	COC(C)([O])c1ccc(N)cc1 + [H]	106.7
isopropenyl	C=C(C)C(C)(O)OC	C=C(C)C(C)([O])OC + [H]	106.9
2-thienyl	COC(C)(O)c1cccs1	COC(C)([O])c1cccs1 + [H]	107.3
cyclopropyl	COC(C)(O)C1CC1	COC(C)([O])C1CC1 + [H]	107.4
benzyl	COC(C)(O)Cc1ccccc1	COC(C)([O])Cc1ccccc1 + [H]	107.5
cyanomethyl	COC(C)(O)CC#N	COC(C)([O])CC#N + [H]	108.5
2-oxopropyl	COC(C)(O)CC(C)=O	COC(C)([O])CC(C)=O + [H]	109.5
carboxymethyl	COC(C)(O)CC(=O)O	COC(C)([O])CC(=O)O + [H]	110.4
hydroxy	COC(C)(O)O	COC(C)([O])O + [H]	111.3
fluoro	COC(C)(O)F	COC(C)([O])F + [H]	112.1